Vibrations (calculated, isolated molecules, harmonic)

**COC[C@@H]1C[C@H]1/C=C\CF, C8H13FO**

Vibrational wavenumbers, cm⁻¹: 19, 37, 74, 103, 152, 184, 233, 273, 300, 348, 373, 400, 514, 569, 573, 761, 813, 858, 890, 949, 970, 980, 1002, 1007, 1028, 1058, 1072, 1089, 1117, 1148, 1181, 1195, 1198, 1225, 1231, 1272, 1291, 1304, 1337, 1380, 1397, 1432, 1471, 1478, 1497, 1501, 1505, 1520, 1525, 1711, 2966, 2995, 3070, 3071, 3090, 3126, 3138, 3140, 3142, 3162, 3179, 3183, 3232
Zero-point energy: 124.4 kcal/mol
Entropy at 298.15 K (vibrations below 60 cm^-1 counted as 60): 436.2 J/(mol K)
Rotational constants (GHz): 1.707, 0.815, 0.595

**COC[C@@H]1C[C@@H]1/C=C/N(C)C, C9H17NO**

Vibrational wavenumbers, cm⁻¹: 32, 42, 93, 101, 129, 154, 191, 229, 238, 244, 278, 300, 366, 390, 400, 449, 510, 542, 607, 814, 818, 842, 860, 903, 943, 973, 992, 1032, 1065, 1073, 1083, 1104, 1126, 1128, 1146, 1160, 1176, 1180, 1197, 1226, 1239, 1245, 1290, 1331, 1366, 1373, 1377, 1415, 1446, 1452, 1472, 1482, 1491, 1498, 1499, 1503, 1509, 1514, 1522, 1528, 1710, 2967, 2974, 2976, 2988, 3015, 3040, 3082, 3083, 3128, 3130, 3135, 3139, 3143, 3160, 3172, 3180, 3232
Zero-point energy: 157.2 kcal/mol
Entropy at 298.15 K (vibrations below 60 cm^-1 counted as 60): 468.6 J/(mol K)
Rotational constants (GHz): 1.490, 0.608, 0.477